## Calculated bonds broken and formed (isolated molecules, 298.15 K, bond dissociation enthalpies in kJ/mol, machine-learned potential, ±1.9 kJ/mol)

CC(=O)CC=CCBr + BrBr (bromine) → BrCBr + CC(=O)CC=CBr; broken C-C in CC(=O)CC=CCBr 423.9, Br-Br in BrBr (bromine) 192.5; formed C-Br in BrCBr 274.0, C-Br in CC(=O)CC=CBr 340.6; ΔH 616.4 - 614.6 = 1.8 kJ/mol

CC=CCBr + Cl (hydrogen chloride) → CC=CCl + CBr (bromomethane); broken C-C in CC=CCBr 424.1, Cl-H in Cl (hydrogen chloride) 431.1; formed C-Cl in CC=CCl 400.5, C-H in CBr (bromomethane) 420.9; ΔH 855.2 - 821.4 = 33.8 kJ/mol